A relaxed molecule, computed positions (Å). Atoms in the order of the SMILES, hydrogens last

COc1ccc(C[C@H](Cl)C(C)C)cc1

atom x y z
C1 1.71 4.52 0.92
O2 0.64 3.82 1.53
C3 0.60 2.47 1.34
C4 1.51 1.76 0.58
C5 1.37 0.37 0.45
C6 0.34 -0.31 1.08
C7 0.17 -1.80 0.93
C8 -1.03 -2.16 0.06
Cl9 -1.23 -3.95 0.10
C10 -0.96 -1.64 -1.38
C11 -2.27 -1.89 -2.11
C12 0.22 -2.20 -2.17
C13 -0.56 0.43 1.85
C14 -0.44 1.80 1.98
H15 2.68 4.15 1.28
H16 1.59 5.56 1.21
H17 1.67 4.43 -0.16
H18 2.33 2.25 0.07
H19 2.09 -0.18 -0.14
H20 1.07 -2.24 0.50
H21 0.03 -2.26 1.91
H22 -1.93 -1.77 0.52
H23 -0.83 -0.56 -1.28
H24 -2.25 -1.42 -3.09
H25 -3.12 -1.49 -1.56
H26 -2.44 -2.96 -2.25
H27 1.18 -1.95 -1.71
H28 0.15 -3.28 -2.24
H29 0.21 -1.79 -3.18
H30 -1.37 -0.08 2.36
H31 -1.14 2.37 2.58